Calculated conformers (isolated molecules, atoms numbered as in the SMILES, hydrogens last, ±0.4 kJ/mol)

**CC(=O)NCC=C=CC(=O)O**

conformer: shape | energy above the lowest (kJ/mol)
1: C1-C2-N4-C5 175°; C2-N4-C5-C6 -79°; N4-C5-C6-C7 -114°; C7-C8-C9-O10 -3°; C8-C9-O11-H20 180° | 0.00
2: C1-C2-N4-C5 175°; C2-N4-C5-C6 -80°; N4-C5-C6-C7 -113°; C7-C8-C9-O10 -3°; C8-C9-O11-H20 180° | 0.19
3: C1-C2-N4-C5 -177°; C2-N4-C5-C6 76°; N4-C5-C6-C7 120°; C7-C8-C9-O10 179°; C8-C9-O11-H20 180° | 1.45
4: C1-C2-N4-C5 177°; C2-N4-C5-C6 -79°; N4-C5-C6-C7 113°; C7-C8-C9-O10 0°; C8-C9-O11-H20 180° | 7.51

**C=C[C@@H](C=O)OC/C=C/C(N)=O**

1: C1-C2-C3-C4 -109°; C2-C3-C4-O5 -80°; C2-C3-O6-C7 82°; C3-O6-C7-C8 -171°; O6-C7-C8-C9 2° | 0.00
2: C1-C2-C3-C4 101°; C2-C3-C4-O5 115°; C2-C3-O6-C7 169°; C3-O6-C7-C8 -173°; O6-C7-C8-C9 -2° | 4.62
3: C1-C2-C3-C4 29°; C2-C3-C4-O5 -94°; C2-C3-O6-C7 167°; C3-O6-C7-C8 179°; O6-C7-C8-C9 -2° | 4.92
4: C1-C2-C3-C4 108°; C2-C3-C4-O5 137°; C2-C3-O6-C7 92°; C3-O6-C7-C8 82°; O6-C7-C8-C9 9° | 5.03
5: C1-C2-C3-C4 97°; C2-C3-C4-O5 116°; C2-C3-O6-C7 152°; C3-O6-C7-C8 69°; O6-C7-C8-C9 -119° | 6.23

**C=C[C@@H](C=O)OC/C=C\C(N)=O**

1: C1-C2-C3-C4 -107°; C2-C3-C4-O5 -79°; C2-C3-O6-C7 82°; C3-O6-C7-C8 -179°; O6-C7-C8-C9 -178° | 0.00
2: C1-C2-C3-C4 113°; C2-C3-C4-O5 -75°; C2-C3-O6-C7 69°; C3-O6-C7-C8 178°; O6-C7-C8-C9 179° | 2.46
3: C1-C2-C3-C4 101°; C2-C3-C4-O5 108°; C2-C3-O6-C7 171°; C3-O6-C7-C8 -78°; O6-C7-C8-C9 110° | 3.97
4: C1-C2-C3-C4 -127°; C2-C3-C4-O5 -58°; C2-C3-O6-C7 163°; C3-O6-C7-C8 -74°; O6-C7-C8-C9 112° | 5.15
5: C1-C2-C3-C4 129°; C2-C3-C4-O5 -24°; C2-C3-O6-C7 85°; C3-O6-C7-C8 86°; O6-C7-C8-C9 -117° | 5.50

**O=C(O)C=C=CCc1ccco1**

1: O1-C2-O3-H13 0°; O1-C2-C4-C5 180°; C5-C6-C7-C8 123°; C6-C7-C8-C9 -113° | 0.00
2: O1-C2-O3-H13 0°; O1-C2-C4-C5 -1°; C5-C6-C7-C8 122°; C6-C7-C8-C9 -115° | 1.56
3: O1-C2-O3-H13 0°; O1-C2-C4-C5 -2°; C5-C6-C7-C8 118°; C6-C7-C8-C9 113° | 1.62
4: O1-C2-O3-H13 174°; O1-C2-C4-C5 167°; C5-C6-C7-C8 -98°; C6-C7-C8-C9 -124° | 1.72

**OB(O)[C@@H]1O[C@@H]1[SiH3]**

1: H8-O1-B2-O3 179°; O1-B2-O3-H9 0°; O1-B2-C4-O5 -2° | 0.00
2: H8-O1-B2-O3 177°; O1-B2-O3-H9 179°; O1-B2-C4-O5 6° | 12.41
3: H8-O1-B2-O3 -1°; O1-B2-O3-H9 0°; O1-B2-C4-O5 30° | 25.75

**OB(O)[C@@H]1O[C@H]1[SiH3]**

1: H8-O1-B2-O3 -1°; O1-B2-O3-H9 176°; O1-B2-C4-O5 -174°; hydrogen bond O3-H···O5 2.25 Å | 0.00
2: H8-O1-B2-O3 176°; O1-B2-O3-H9 179°; O1-B2-C4-O5 7°; hydrogen bond O1-H···O5 2.25 Å | 10.15
3: H8-O1-B2-O3 2°; O1-B2-O3-H9 1°; O1-B2-C4-O5 32° | 25.02